**Deprotonation enthalpy by substituent, calculated (gas phase, 298.15 K, ±0.5 kcal/mol)**

{"substituent": "nitro", "molecule": "O=Cc1ccc([N+](=O)[O-])[nH]1", "product": "O=Cc1ccc([N+](=O)[O-])[n-]1", "deprotonation_enthalpy_kcal_per_mol": 324.0}
{"substituent": "methylsulfonyl", "molecule": "CS(=O)(=O)c1ccc(C=O)[nH]1", "product": "CS(=O)(=O)c1ccc(C=O)[n-]1", "deprotonation_enthalpy_kcal_per_mol": 326.1}
{"substituent": "cyano", "molecule": "N#Cc1ccc(C=O)[nH]1", "product": "N#Cc1ccc(C=O)[n-]1", "deprotonation_enthalpy_kcal_per_mol": 326.3}
{"substituent": "trifluoromethyl", "molecule": "O=Cc1ccc(C(F)(F)F)[nH]1", "product": "O=Cc1ccc(C(F)(F)F)[n-]1", "deprotonation_enthalpy_kcal_per_mol": 330.6}
{"substituent": "hydroxymethyl", "molecule": "O=Cc1ccc(CO)[nH]1", "product": "O=Cc1ccc(CO)[n-]1", "deprotonation_enthalpy_kcal_per_mol": 337.3}
{"substituent": "acetoxy", "molecule": "CC(=O)Oc1ccc(C=O)[nH]1", "product": "CC(=O)Oc1ccc(C=O)[n-]1", "deprotonation_enthalpy_kcal_per_mol": 337.4}
{"substituent": "H", "molecule": "O=Cc1ccc[nH]1", "product": "O=Cc1ccc[n-]1", "deprotonation_enthalpy_kcal_per_mol": 344.8}
{"substituent": "ethyl", "molecule": "CCc1ccc(C=O)[nH]1", "product": "CCc1ccc(C=O)[n-]1", "deprotonation_enthalpy_kcal_per_mol": 344.9}